# Bond dissociation enthalpy by substituent (computed, isolated molecules, 298.15 K, ±0.02 eV)

substituent,molecule,product,bond dissociation enthalpy (eV)
tert-butyl,COC1CC(=O)N(C(C)(C)C)C1,COC1[CH]N(C(C)(C)C)C(=O)C1 + [H],3.963
ethyl,CCN1CC(OC)CC1=O,CCN1[CH]C(OC)CC1=O + [H],3.978
dimethylamino,COC1CC(=O)N(N(C)C)C1,COC1[CH]N(N(C)C)C(=O)C1 + [H],4.004
mercapto,COC1CC(=O)N(S)C1,COC1[CH]N(S)C(=O)C1 + [H],4.022
amino,COC1CC(=O)N(N)C1,COC1[CH]N(N)C(=O)C1 + [H],4.040
phenyl,COC1CC(=O)N(c2ccccc2)C1,COC1[CH]N(c2ccccc2)C(=O)C1 + [H],4.047
methoxy,COC1CC(=O)N(OC)C1,COC1[CH]N(OC)C(=O)C1 + [H],4.056
acetyl,COC1CC(=O)N(C(C)=O)C1,COC1[CH]N(C(C)=O)C(=O)C1 + [H],4.121
nitro,COC1CC(=O)N([N+](=O)[O-])C1,COC1[CH]N([N+](=O)[O-])C(=O)C1 + [H],4.133
methylsulfonyl,COC1CC(=O)N(S(C)(=O)=O)C1,COC1[CH]N(S(C)(=O)=O)C(=O)C1 + [H],4.141
formyl,COC1CC(=O)N(C=O)C1,COC1[CH]N(C=O)C(=O)C1 + [H],4.152
carboxy,COC1CC(=O)N(C(=O)O)C1,COC1[CH]N(C(=O)O)C(=O)C1 + [H],4.158